# Calculated electron affinities of radicals (isolated molecules, 298.15 K, ±0.5 kcal/mol)

radical: anion; electron affinity (kcal/mol)
[C]#CC1CC(OC(C)=O)CCC1=O: [C-]#CC1CC(OC(C)=O)CCC1=O; 79.4
C#C[C]1CC(OC(C)=O)CCC1=O: C#C[C-]1CC(OC(C)=O)CCC1=O; 50.1
C#CC1CC(OC([CH2])=O)CCC1=O: C#CC1CC(OC([CH2-])=O)CCC1=O; 50.5
C#CC1CC(OC(C)=O)C[CH]C1=O: C#CC1CC(OC(C)=O)C[CH-]C1=O; 47.2
[C]#CC1CC(S(C)(=O)=O)CCC1=O: [C-]#CC1CC(S(C)(=O)=O)CCC1=O; 86.6
C#C[C]1CC(S(C)(=O)=O)CCC1=O: C#C[C-]1CC(S(C)(=O)=O)CCC1=O; 57.1
C#CC1C[C](S(C)(=O)=O)CCC1=O: C#CC1C[C-](S(C)(=O)=O)CCC1=O; 53.4
C#CC1CC(S([CH2])(=O)=O)CCC1=O: C#CC1CC(S([CH2-])(=O)=O)CCC1=O; 61.3
C#CC1CC(S(C)(=O)=O)C[CH]C1=O: C#CC1CC(S(C)(=O)=O)C[CH-]C1=O; 52.2
[C]#CC1CC(S)CCC1=O: [C-]#CC1CC(S)CCC1=O; 80.5
C#C[C]1CC(S)CCC1=O: C#C[C-]1CC(S)CCC1=O; 50.5
C#CC1CC([S])CCC1=O: C#CC1CC([S-])CCC1=O; 61.4
C#CC1CC(S)C[CH]C1=O: C#CC1CC(S)C[CH-]C1=O; 47.8
[C]#CC1CC([N+](=O)[O-])CCC1=O: [C-]#CC1CC([N+](=O)[O-])CCC1=O; 85.9
C#C[C]1CC([N+](=O)[O-])CCC1=O: C#C[C-]1CC([N+](=O)[O-])CCC1=O; 57.0
C#CC1CC([N+](=O)[O-])C[CH]C1=O: C#CC1CC([N+](=O)[O-])C[CH-]C1=O; 56.3
[C]#CC1CCC(=O)C(C#C)C1: [C-]#CC1CCC(=O)C(C#C)C1; 78.6
C#CC1C[CH]C(=O)C(C#C)C1: C#CC1C[CH-]C(=O)C(C#C)C1; 42.4
C#C[C]1CC(C#C)CCC1=O: C#C[C-]1CC(C#C)CCC1=O; 49.1
[C]#CC1CC(C#C)CCC1=O: [C-]#CC1CC(C#C)CCC1=O; 80.3
[C]#CC1CCC(=O)C(C#N)C1: [C-]#CC1CCC(=O)C(C#N)C1; 85.3
C#CC1C[CH]C(=O)C(C#N)C1: C#CC1C[CH-]C(=O)C(C#N)C1; 55.3
C#CC1CCC(=O)[C](C#N)C1: C#CC1CCC(=O)[C-](C#N)C1; 64.1